Bonds broken and formed, computed (gas phase, 298.15 K, bond dissociation enthalpies in kcal/mol, ±0.5 kcal/mol)

C=CCC(=O)OCC#N + methane, C -> 1-butene, C=CCC + N#CCOC=O; broken C-C in C=CCC(=O)OCC#N 80.6, C-H in methane, C 104.7; formed C-C in 1-butene, C=CCC 75.0, C-H in N#CCOC=O 100.6; ΔH 185.3 - 175.6 = 9.7 kcal/mol

C=CCC(=O)O + water, O -> O=C(O)CC=CO + hydrogen, [H][H]; broken C-H in C=CCC(=O)O 111.3, O-H in water, O 118.6; formed C-O in O=C(O)CC=CO 112.0, H-H in hydrogen, [H][H] 104.1; ΔH 229.9 - 216.1 = 13.8 kcal/mol

C=Cc1ncc(F)cn1 + hydrogen bromide, Br -> C=Cc1ncc(Br)cn1 + hydrogen fluoride, F; broken C-F in C=Cc1ncc(F)cn1 125.1, Br-H in hydrogen bromide, Br 87.2; formed C-Br in C=Cc1ncc(Br)cn1 82.5, F-H in hydrogen fluoride, F 136.3; ΔH 212.3 - 218.8 = -6.5 kcal/mol

O=C(F)CCl + hydrogen chloride, Cl -> O=C(Cl)CCl + hydrogen fluoride, F; broken C-F in O=C(F)CCl 117.8, Cl-H in hydrogen chloride, Cl 103.0; formed C-Cl in O=C(Cl)CCl 82.4, F-H in hydrogen fluoride, F 136.3; ΔH 220.8 - 218.7 = 2.1 kcal/mol